Reaction enthalpies from bond strengths, computed (isolated molecules, 298.15 K, bond dissociation enthalpies in kJ/mol, machine-learned potential, ±2 kJ/mol)

N#Cc1ccc(N)cc1 + chloromethane, CCl → methane, C + N#Cc1ccc(N)cc1Cl; broken H-C in N#Cc1ccc(N)cc1 478.1, C-Cl in chloromethane, CCl 349.7; formed H-C in methane, C 438.0, C-Cl in N#Cc1ccc(N)cc1Cl 404.1; ΔH 827.8 - 842.1 = -14.3 kJ/mol